## Electron affinities of radicals, calculated (gas phase, 298.15 K, ±2 kJ/mol)

radical: anion; electron affinity (kJ/mol)
- COc1ccc(C[C](Br)C#N)cc1: COc1ccc(C[C-](Br)C#N)cc1; 194.3
- COc1ccc(CC(Br)CC[O])cc1: COc1ccc(CC(Br)CC[O-])cc1; 238.1